**Enthalpies of isomers of C18H20N2, calculated (gas phase, 298.15 K, ±4 kJ/mol)**

isomer: relative enthalpy (kJ/mol)
- C(=N\C1C[C@H]2Cc3ccccc3C[C@@H]2C1)/c1ccc[nH]1: 0.0
- C(=N\[C@H]1C[C@H]2CCN[C@H]2C1)/c1ccc2ccccc2c1: 13.9
- C(=N\[C@H]1C[C@H]2CCN[C@H]2C1)/c1cccc2ccccc12: 22.8
- C(=N\[C@H]1CC[C@H]2CC[C@H]2C1)/c1ccc2ncccc2c1: 68.4
- C(=N\[C@H]1CCC[C@H]2C[C@H]2C1)/c1ccc2cnccc2c1: 100.8
- C(=C\[C@H]1CCC[C@H]2CC[C@H]21)/c1nncc2ccccc12: 173.8